Bond lengths and angles of N#CCC[C@@](O)(C#N)Cc1ccccc1 (calculated, gas phase, atoms numbered as in the SMILES, hydrogens last)

bond: length (Å)
N1#C2: 1.156
C2-C3: 1.464
C3-C4: 1.530
C4-C5: 1.531
C5-O6: 1.410
C5-C7: 1.487
C7#N8: 1.157
C5-C9: 1.541
C9-C10: 1.504
C10:C11: 1.396
C11:C12: 1.392
C12:C13: 1.390
C13:C14: 1.391
C14:C15: 1.389
C15:C10: 1.396
C3-H16: 1.091
C3-H17: 1.089
C4-H18: 1.089
C4-H19: 1.089
O6-H20: 0.964
C9-H21: 1.089
C9-H22: 1.090
C11-H23: 1.083
C12-H24: 1.081
C13-H25: 1.080
C14-H26: 1.081
C15-H27: 1.082

angle: value (degrees)
N1-C2-C3: 178.9
C2-C3-C4: 113.6
C3-C4-C5: 116.0
C4-C5-O6: 104.6
C4-C5-C7: 108.5
C4-C5-C9: 113.4
O6-C5-C7: 109.9
O6-C5-C9: 111.3
C7-C5-C9: 109.1
C5-C7-N8: 177.4
C5-C9-C10: 111.9
C9-C10-C11: 120.3
C9-C10-C15: 120.8
C11-C10-C15: 118.8